Electron affinities of radicals (computed, gas phase, 298.15 K, machine-learned potential, ±2 kJ/mol):

radical,anion,electron affinity (kJ/mol)
COC(=O)COC(=O)[C](C)O,COC(=O)COC(=O)[C-](C)O,126.8
COC(=O)[CH]OC(=O)C(C)O,COC(=O)[CH-]OC(=O)C(C)O,196.8
COC(=O)COC(=O)C(C)[O],COC(=O)COC(=O)C(C)[O-],236.3